Proton affinities of CP(C)CC(=O)C=C(O)S(C)=O, calculated (isolated molecules, 298.15 K, from a machine-learned potential, ±2 kJ/mol)

ion formed	atom	proton affinity (kJ/mol)
C[PH+](C)CC(=O)C=C(O)S(C)=O	P	956
CP(C)CC(=O)C=C(O)S(C)=[OH+]	O	888
CP(C)CC(=[OH+])C=C(O)S(C)=O	O	887